## Electron affinities of radicals (computed, gas phase, 298.15 K, from a machine-learned potential, ±1.8 kJ/mol)

| radical | anion | electron affinity (kJ/mol) |
| --- | --- | --- |
| CC(C)(Cl)CC[NH] | CC(C)(Cl)CC[NH-] | 108.9 |
| CNC(=O)[CH]SC | CNC(=O)[CH-]SC | 162.2 |
| C#CCC=CC=CC[O] | C#CCC=CC=CC[O-] | 206.0 |
| C[N]C(=O)CSC | C[N-]C(=O)CSC | 268.8 |
| [C]#CCC=CC=CCO | [C-]#CCC=CC=CCO | 301.9 |
| C=CC1=NN=C[N]1 | C=Cc1nnc[n-]1 | 311.5 |